Isomers (calculated, isolated molecules, 298.15 K, machine-learned potential, ±0.3 kcal/mol)

C4H7ClFN

isomer: enthalpy above the lowest of these (kcal/mol)
- FCC/N=C/CCl: 10.9
- CN(/C=C/F)CCl: 18.7
- C/N=C(\F)CCCl: 0.0

C12H14N2O4

- CN(C)[C@@H]1C(=O)OC[C@H]1c1ccc([N+](=O)[O-])cc1: 0.0
- CN(C)[C@@H]1C(=O)OC[C@@H]1c1ccc([N+](=O)[O-])cc1: 1.2

C14H28NO2P

- CC[P@@](C)OCC[C@H]1C[C@@H]1C(C)(C)CNC(C)=O: 2.6
- CC[P@@](C)OCC[C@@H]1C[C@@H]1C(C)(C)CNC(C)=O: 7.6
- CC[P@@](C)OCC[C@@H]1C[C@H]1C(C)(C)CNC(C)=O: 0.0
- CC[P@@](C)OCC[C@H]1C[C@H]1C(C)(C)CNC(C)=O: 6.3

C11H20O3

- CC(C)(C)[C@@H]1C[C@@H](C(=O)O)CC[C@@H]1O: 0.0
- CC(C)(C)[C@@H]1C[C@H](C(=O)O)CC[C@@H]1O: 0.1
- CC(C)(C)[C@@H]1C[C@@H](C(=O)O)CC[C@H]1O: 1.4
- CC(C)(C)[C@@H]1C[C@H](C(=O)O)CC[C@H]1O: 1.0